# Tautomeric equilibria, computed (isolated molecules, 298.15 K, ±0.5 kcal/mol)

tautomer A: tautomer B | ΔH (A to B) (kcal/mol) | ΔG (A to B) (kcal/mol)
- CCc1ccc(N)cn1: C=CC1=CC=C(N)CN1 | 30.5 | 30.7
- CCc1ccc(N)cn1: C=CC1=CCC(=N)CN1 | 32.6 | 32.8
- CCc1ccc(N)cn1: CCC1=NCC(=N)C=C1 | 24.9 | 24.7
- CCc1ccc(N)cn1: C=CC1=CCC(N)=CN1 | 31.2 | 31.3
- CCc1ccc(NC(C)=O)cn1: CC=C1C=CC(NC(C)=O)=CN1 | 22.4 | 22.1
- CCc1ccc(NC(C)=O)cn1: C=C(O)Nc1ccc(CC)nc1 | 24.4 | 25.1
- CCc1ccc(NC(C)=O)cn1: CCc1ccc(N=C(C)O)cn1 | 9.9 | 10.5
- CCc1ccc(NC(C)=O)cn1: CC=C1C=CC(N=C(C)O)=CN1 | 33.4 | 33.6
- CCc1ccc(NC(C)=O)nc1: CCc1ccc(N=C(C)O)nc1 | 5.9 | 6.8
- CCc1ccc(NC(C)=O)nc1: CCc1ccc(=NC(C)=O)[nH]c1 | 8.1 | 8.7
- CCc1ccc(NC(C)=O)nc1: C=C(O)Nc1ccc(CC)cn1 | 21.6 | 22.4
- CCc1ccc(NC(C)=O)nc1: C=C(O)N=c1ccc(CC)c[nH]1 | 34.8 | 35.7